## Reaction energies, calculated (gas phase, 298.15 K, ±1.8 to 4 kJ/mol)

reaction: type | reaction enthalpy (kJ/mol) | Gibbs energy of reaction (kJ/mol)
CC(C)(C)CNCCO = C=CNCC(C)(C)C + water, O: loss of water | 19.5 | -28.4
CC(C)(C)CNCCO + chlorine, ClCl = CC(C)(CCl)CNCCO + hydrogen chloride, Cl: chlorination of a saturated carbon | -123.4 | -120.2
CC(C)(C)CNCCO = CC(C)(C)CNCC=O + hydrogen, [H][H]: loss of hydrogen from the alcohol | 79.3 | 41.7
CC(C)(C)CNCCO + chlorine, ClCl = CC(C)(C)CNCC(O)Cl + hydrogen chloride, Cl: chlorination of a saturated carbon | -150.9 | -147.7
CC(C)(C)CNCCO + methane, C = ethane, CC + CC(C)CNCCO: exchange of groups with methane | 21.8 | 15.1
CCc1nc(S(C)(=O)=O)c[nH]1 + chlorine, ClCl = CCc1nc(S(C)(=O)=O)c(Cl)[nH]1 + hydrogen chloride, Cl: chlorination of the aromatic ring | -97.2 | -94.5
CCc1nc(S(C)(=O)=O)c[nH]1 + chlorine, ClCl = CCc1nc(S(=O)(=O)CCl)c[nH]1 + hydrogen chloride, Cl: chlorination of a saturated carbon | -98.3 | -95.5
CCc1nc(S(C)(=O)=O)c[nH]1 + nitric acid, O[N+](=O)[O-] = CCc1nc(S(C)(=O)=O)c([N+](=O)[O-])[nH]1 + water, O: nitration of the aromatic ring with nitric acid | -87.9 | -80.6
CCc1nc(S(C)(=O)=O)c[nH]1 + chlorine, ClCl = CS(=O)(=O)c1c[nH]c(CCCl)n1 + hydrogen chloride, Cl: chlorination of a saturated carbon | -123.0 | -118.2
CCc1nc(S(C)(=O)=O)c[nH]1 + methane, C = ethane, CC + Cc1nc(S(C)(=O)=O)c[nH]1: exchange of groups with methane | 10.4 | 5.1
CC(=O)Oc1ccc2ccc(C(N)=O)cc2n1 + water, O = acetic acid, CC(=O)O + NC(=O)c1ccc2ccc(O)nc2c1: hydrolysis of the C(=O)-O bond | -32.7 | -37.7
CC(=O)Oc1ccc2ccc(C(N)=O)cc2n1 + chlorine, ClCl = CC(=O)Oc1nc2cc(C(N)=O)ccc2cc1Cl + hydrogen chloride, Cl: chlorination of the aromatic ring | -114.5 | -111.7
CC(=O)Oc1ccc2ccc(C(N)=O)cc2n1 + chlorine, ClCl = CC(=O)Oc1ccc2ccc(C(N)=O)c(Cl)c2n1 + hydrogen chloride, Cl: chlorination of the aromatic ring | -103.8 | -100.3
CC(=O)Oc1ccc2ccc(C(N)=O)cc2n1 + water, O = CC(=O)Oc1ccc2ccc(C(=O)O)cc2n1 + ammonia, N: hydrolysis of the C(=O)-N bond | 1.6 | 2.5
CC(=O)Oc1ccc2ccc(C(N)=O)cc2n1 + chlorine, ClCl = NC(=O)c1ccc2ccc(OC(=O)CCl)nc2c1 + hydrogen chloride, Cl: chlorination of a saturated carbon | -94.5 | -90.5
CC(=O)Oc1ccc2ccc(C(N)=O)cc2n1 + methane, C = CC(=O)Oc1ccc2ccc(C)cc2n1 + formamide, NC=O: exchange of groups with methane | 32.3 | 19.8
CC(=O)Oc1ccc2ccc(C(N)=O)cc2n1 + nitric acid, O[N+](=O)[O-] = CC(=O)Oc1ccc2cc([N+](=O)[O-])c(C(N)=O)cc2n1 + water, O: nitration of the aromatic ring with nitric acid | -100.5 | -93.8
CC(=O)Oc1ccc2ccc(C(N)=O)cc2n1 + nitric acid, O[N+](=O)[O-] = CC(=O)Oc1ccc2ccc(C(N)=O)c([N+](=O)[O-])c2n1 + water, O: nitration of the aromatic ring with nitric acid | -94.9 | -87.9
COOC(=O)CBr + methane, C = bromomethane, CBr + COOC(C)=O: exchange of groups with methane | -6.1 | -13.2
COOC(=O)CBr + hydrogen, [H][H] = methanol, CO + O=C(O)CBr: reduction of the peroxide with hydrogen | -306.5 | -321.5
COOC(=O)CBr + chlorine, ClCl = COOC(=O)C(Cl)Br + hydrogen chloride, Cl: chlorination of a saturated carbon | -92.2 | -89.8
COOC(=O)CBr + chlorine, ClCl = O=C(CBr)OOCCl + hydrogen chloride, Cl: chlorination of a saturated carbon | -121.4 | -118.4
COOC(=O)CBr + ammonia, N = COOC(=O)CN + hydrogen bromide, Br: exchange of bromine for amino | 1.9 | 3.1
COOC(=O)CBr + hydrogen chloride, Cl = COOC(=O)CCl + hydrogen bromide, Br: exchange of bromine for chlorine | 12.3 | 11.8
COOC(=O)CBr + methane, C = bromoethane, CCBr + COOC=O: exchange of groups with methane | 17.9 | 10.5
CC(=O)OCO + chlorine, ClCl = O=C(CCl)OCO + hydrogen chloride, Cl: chlorination of a saturated carbon | -94.6 | -91.2
CC(=O)OCO + chlorine, ClCl = CC(=O)OC(O)Cl + hydrogen chloride, Cl: chlorination of a saturated carbon | -125.1 | -121.9
CC(=O)OCO + methane, C = ethane, CC + O=COCO: exchange of groups with methane | 43.6 | 43.1
CC(=O)OCO = CC(=O)OC=O + hydrogen, [H][H]: loss of hydrogen from the alcohol | 61.7 | 22.9
CC(=O)OCO + water, O = acetic acid, CC(=O)O + OCO: hydrolysis of the C(=O)-O bond | 14.2 | 9.4
Nc1ccc(C2C=CCCC2)cc1 + hydrogen chloride, Cl = Nc1ccc(C2CCCC(Cl)C2)cc1: addition of hydrogen chloride to the C=C bond | -68.2 | -21.0
Nc1ccc(C2C=CCCC2)cc1 + nitric acid, O[N+](=O)[O-] = Nc1ccc(C2C=CCCC2)cc1[N+](=O)[O-] + water, O: nitration of the aromatic ring with nitric acid | -138.0 | -130.2
Nc1ccc(C2C=CCCC2)cc1 + hydrogen bromide, Br = Nc1ccc(C2CCCCC2Br)cc1: addition of hydrogen bromide to the C=C bond | -76.5 | -28.9
Nc1ccc(C2C=CCCC2)cc1 + hydrogen chloride, Cl = Nc1ccc(C2CCCCC2Cl)cc1: addition of hydrogen chloride to the C=C bond | -67.9 | -20.9
Nc1ccc(C2C=CCCC2)cc1 + chlorine, ClCl = Nc1ccc(C2C=CCCC2Cl)cc1 + hydrogen chloride, Cl: chlorination of a saturated carbon | -134.3 | -130.5
Nc1ccc(C2C=CCCC2)cc1 + chlorine, ClCl = Nc1ccc(C2C=CCCC2)c(Cl)c1 + hydrogen chloride, Cl: chlorination of the aromatic ring | -126.0 | -122.2
Nc1ccc(C2C=CCCC2)cc1 + bromine, BrBr = Nc1ccc(C2CCCC(Br)C2Br)cc1: addition of bromine to the C=C bond | -124.7 | -73.4